# Computed tautomers (gas phase, 298.15 K, ±2 kJ/mol)

tautomer A               tautomer B               ΔH (A to B) (kJ/mol)  ΔG (A to B) (kJ/mol)
N=C(O)c1cc(C(F)(F)F)no1  NC(=O)c1cc(C(F)(F)F)no1  -51                   -53